Geometry and vibrations (calculated, gas phase, Å, at the energy minimum)

FC(F)(F)O[C@@]12CCC[C@@H]1COC2, C8H11F3O2

24
FC(F)(F)O[C@@]12CCC[C@@H]1COC2
C -0.19 1.00 2.05
C 0.07 0.32 -0.24
C -0.79 -0.81 -0.82
H 0.31 -2.14 2.06
C 0.41 -0.12 1.21
C -0.35 -2.05 -0.04
H -1.25 -1.37 1.79
O 1.35 0.48 -0.92
H 1.49 -0.19 1.32
H -1.45 1.83 -0.77
F 2.50 1.32 -2.54
H -1.04 -2.88 -0.14
H -0.64 0.66 2.98
H -1.83 -0.58 -0.56
C -0.65 1.65 -0.05
F 0.35 1.50 -2.64
H 0.07 2.47 -0.10
C -0.25 -1.50 1.38
O -1.22 1.56 1.24
H 0.56 1.77 2.27
H 0.63 -2.38 -0.39
C 1.36 0.72 -2.23
F 1.30 -0.40 -2.97
H -0.72 -0.90 -1.90

Frequencies (harmonic, cm-1): 48, 61, 119, 162, 186, 240, 261, 333, 357, 407, 412, 462, 535, 547, 594, 635, 677, 705, 716, 767, 848, 876, 890, 922, 939, 962, 994, 1012, 1022, 1044, 1057, 1118, 1121, 1182, 1190, 1199, 1209, 1218, 1238, 1246, 1287, 1296, 1303, 1322, 1328, 1348, 1356, 1368, 1373, 1403, 1488, 1498, 1508, 1512, 1522, 3011, 3012, 3041, 3048, 3055, 3096, 3111, 3116, 3123, 3139, 3145
Zero-point energy: 504 kJ/mol
Entropy at 298.15 K (vibrations below 60 cm^-1 counted as 60): 431.0 J/(mol K)
Rotational constants (GHz): 1.375, 0.626, 0.527

FC(F)(F)O[C@@]12CCC[C@@H]1COC[C@@H]2S, C9H13F3O2S

28
FC(F)(F)O[C@@]12CCC[C@@H]1COC[C@@H]2S
H 0.46 -2.28 0.47
H -1.63 -0.15 1.00
C -0.42 -1.56 -1.82
C 1.53 0.28 -0.01
C -0.42 -0.04 -1.68
F -1.61 2.22 1.54
H 1.89 -0.70 -0.35
S 0.50 0.72 -3.05
H -0.88 -1.84 -2.76
C -0.57 -1.91 0.47
H 1.73 1.44 1.79
H 1.64 0.05 -2.86
C 1.63 0.39 1.52
C -0.59 -0.43 0.84
H 2.09 1.04 -0.54
F -1.38 3.63 -0.07
C -1.37 2.33 0.22
O -0.19 1.83 -0.14
H 2.50 -0.13 1.91
F -2.42 1.77 -0.40
C 0.04 0.40 -0.29
H -0.17 0.52 2.75
H 0.61 -1.95 -1.81
H 0.46 -1.11 2.61
H -1.44 0.30 -1.83
H -1.13 -2.47 1.21
C 0.30 -0.18 2.07
O -1.17 -2.16 -0.79

Frequencies (harmonic, cm-1): 48, 71, 90, 114, 154, 184, 193, 212, 228, 263, 314, 355, 356, 381, 406, 435, 480, 510, 560, 587, 624, 632, 685, 704, 776, 797, 802, 860, 878, 913, 918, 974, 976, 987, 1020, 1026, 1065, 1076, 1101, 1123, 1155, 1176, 1183, 1197, 1214, 1246, 1251, 1264, 1265, 1276, 1300, 1310, 1328, 1335, 1346, 1354, 1368, 1385, 1401, 1418, 1488, 1498, 1500, 1515, 1522, 2695, 2983, 2986, 3054, 3063, 3076, 3103, 3108, 3113, 3118, 3129, 3132, 3136
Zero-point energy: 579 kJ/mol
Entropy at 298.15 K (vibrations below 60 cm^-1 counted as 60): 482.8 J/(mol K)
Rotational constants (GHz): 0.664, 0.515, 0.413

FC(F)(F)O[C@@]12CCC[C@@H]1COC[C@H]2S, C9H13F3O2S

28
FC(F)(F)O[C@@]12CCC[C@@H]1COC[C@H]2S
H 0.36 3.05 -0.71
H -1.94 1.87 -0.04
C 1.34 1.38 1.93
H 1.91 -2.53 -0.83
H 2.24 0.21 -1.00
H -0.36 0.14 -1.98
C 1.64 -0.42 -0.35
H -0.97 -2.08 -1.21
C -0.52 -0.95 0.57
H -0.23 -3.04 0.06
H 2.22 -0.65 0.54
H 1.13 -1.62 -2.10
F 1.03 2.35 2.77
H -2.57 -1.48 0.96
S 0.43 2.32 -1.83
C -0.40 0.86 -1.16
F 1.49 0.25 2.65
O 0.36 1.30 1.02
C 1.19 -1.73 -1.02
F 2.53 1.65 1.40
O -2.52 -0.06 -0.48
C -0.21 -2.07 -0.43
C 0.32 0.23 0.04
C -1.98 -0.59 0.72
H -2.37 1.52 -1.73
H -0.12 -1.21 1.55
H -2.11 0.14 1.53
C -1.86 1.13 -0.85

Frequencies (harmonic, cm-1): 51, 71, 100, 126, 144, 173, 186, 217, 242, 257, 274, 338, 355, 387, 421, 479, 484, 501, 529, 606, 630, 654, 687, 702, 744, 782, 815, 859, 886, 899, 921, 941, 965, 1006, 1033, 1041, 1061, 1075, 1100, 1109, 1160, 1170, 1183, 1194, 1233, 1244, 1247, 1259, 1269, 1280, 1302, 1319, 1331, 1337, 1347, 1366, 1376, 1387, 1393, 1420, 1498, 1499, 1504, 1509, 1527, 2711, 3005, 3010, 3064, 3066, 3073, 3083, 3086, 3104, 3106, 3124, 3130, 3143
Zero-point energy: 580 kJ/mol
Entropy at 298.15 K (vibrations below 60 cm^-1 counted as 60): 482.7 J/(mol K)
Rotational constants (GHz): 0.684, 0.481, 0.426

FC(F)(F)O[C@@]12CCC[C@H]1COC[C@@H]2S, C9H13F3O2S

28
FC(F)(F)O[C@@]12CCC[C@H]1COC[C@@H]2S
C -0.11 0.35 -0.07
C -0.86 1.04 1.09
H -0.63 -1.28 -2.89
C -0.86 0.14 2.33
H 1.64 -1.70 -1.03
H -1.66 -0.60 2.25
H -3.12 0.41 0.71
H -0.50 1.36 -1.98
O 0.39 -0.49 2.49
C 0.66 -1.47 1.49
S -2.54 1.62 0.74
C 1.70 1.89 -0.59
H 0.26 -2.76 -1.26
H -1.71 0.22 -1.44
F 1.92 1.74 -1.90
F 0.82 2.90 -0.47
H -1.09 -1.48 0.25
H 1.74 -1.47 1.35
H 0.36 -2.46 1.86
C -0.64 0.40 -1.50
H -0.33 1.96 1.33
O 1.29 0.76 -0.00
H 0.90 -0.42 -2.81
C 0.56 -1.73 -1.10
C -0.04 -1.16 0.19
F 2.84 2.27 -0.04
C 0.06 -0.78 -2.21
H -1.04 0.74 3.22

Frequencies (harmonic, cm-1): 47, 61, 82, 126, 150, 160, 185, 216, 240, 250, 280, 332, 350, 389, 426, 456, 468, 509, 541, 591, 623, 629, 667, 699, 744, 801, 827, 838, 897, 913, 932, 948, 982, 990, 1018, 1037, 1060, 1079, 1110, 1121, 1151, 1172, 1182, 1191, 1223, 1238, 1246, 1268, 1270, 1276, 1297, 1299, 1323, 1334, 1343, 1357, 1370, 1388, 1392, 1421, 1496, 1503, 1508, 1518, 1525, 2685, 2987, 3012, 3026, 3066, 3079, 3091, 3105, 3111, 3115, 3129, 3130, 3147
Zero-point energy: 579 kJ/mol
Entropy at 298.15 K (vibrations below 60 cm^-1 counted as 60): 486.7 J/(mol K)
Rotational constants (GHz): 0.661, 0.487, 0.439